**Calculated bonds broken and formed (gas phase, 298.15 K, bond dissociation enthalpies in kcal/mol, from a machine-learned potential, ±0.5 kcal/mol)**

COC(C)(C)COC(C)=O + hydrogen chloride (Cl) → chloromethane (CCl) + CC(=O)OCC(C)(C)O
Broken: C-O in COC(C)(C)COC(C)=O 83.4, Cl-H in hydrogen chloride (Cl) 103.0
Formed: C-Cl in chloromethane (CCl) 83.6, O-H in CC(=O)OCC(C)(C)O 108.2
ΔH = 186.4 - 191.8 = -5.4 kcal/mol